Distorted molecules: computed positions (bohr) and forces (hartree/bohr, ±0.00018); atoms in the order of the SMILES, hydrogens last

C=Cc1ccc(-c2ccc(F)cc2)cc1

Energy above the relaxed shape: 0.0139 hartree

C1: at (-1.625, 4.153, -8.381); force (0.0000, 0.0000, 0.0010)
C2: at (-2.117, 4.552, -5.936); force (-0.0011, 0.0012, 0.0005)
C3: at (-1.370, 2.932, -3.813); force (-0.0022, 0.0048, -0.0061)
C4: at (0.199, 0.820, -4.095); force (-0.0208, 0.0363, -0.0248)
C5: at (0.740, -0.484, -2.004); force (0.0761, -0.1048, -0.0140)
C6: at (-0.018, -0.071, 0.396); force (-0.0226, 0.0228, 0.0314)
C7: at (0.703, -1.636, 2.592); force (0.0018, -0.0017, -0.0031)
C8: at (3.137, -2.637, 2.797); force (0.0008, -0.0002, -0.0001)
C9: at (3.836, -4.104, 4.860); force (-0.0002, 0.0005, -0.0005)
C10: at (2.063, -4.560, 6.724); force (-0.0001, 0.0002, -0.0005)
F11: at (2.721, -5.977, 8.723); force (0.0000, -0.0002, 0.0004)
C12: at (-0.367, -3.607, 6.594); force (0.0003, 0.0001, -0.0002)
C13: at (-1.031, -2.144, 4.518); force (-0.0003, 0.0005, -0.0005)
C14: at (-1.582, 2.033, 0.681); force (-0.0037, 0.0038, 0.0074)
C15: at (-2.239, 3.506, -1.389); force (-0.0003, 0.0001, 0.0001)
H16: at (-2.264, 5.473, -9.797); force (-0.0001, 0.0001, -0.0003)
H17: at (-0.593, 2.517, -9.034); force (0.0003, -0.0003, -0.0003)
H18: at (-3.185, 6.222, -5.415); force (0.0000, 0.0000, -0.0004)
H19: at (0.913, 0.318, -5.940); force (0.0013, -0.0026, 0.0028)
H20: at (2.040, -2.292, -2.308); force (-0.0275, 0.0387, 0.0068)
H21: at (4.520, -2.232, 1.347); force (-0.0005, -0.0002, 0.0001)
H22: at (5.719, -4.868, 5.041); force (0.0000, -0.0001, 0.0001)
H23: at (-1.700, -4.025, 8.080); force (-0.0001, 0.0000, 0.0001)
H24: at (-2.937, -1.422, 4.373); force (0.0000, -0.0001, 0.0000)
H25: at (-2.245, 2.555, 2.542); force (-0.0008, 0.0010, 0.0000)
H26: at (-3.437, 5.142, -1.124); force (0.0000, 0.0001, 0.0001)

CC(=O)[C@@H]1O[C@@H]1C#N

Energy above the relaxed shape: 0.0197 hartree

C1: at (-0.126, -2.816, -1.549); force (0.0159, 0.0462, -0.0449)
C2: at (0.488, -1.914, 1.063); force (0.0009, 0.0034, -0.0027)
O3: at (1.873, -3.016, 2.509); force (-0.0001, -0.0005, -0.0007)
C4: at (-0.744, 0.481, 1.994); force (-0.0004, -0.0005, -0.0004)
O5: at (-2.627, 1.636, 0.453); force (0.0002, 0.0004, 0.0003)
C6: at (-0.311, 2.950, 0.776); force (-0.0002, -0.0003, 0.0001)
C7: at (1.284, 3.194, -1.437); force (0.0001, 0.0007, 0.0002)
N8: at (2.570, 3.426, -3.188); force (0.0002, 0.0005, -0.0001)
H9: at (0.897, -4.555, -1.911); force (0.0014, 0.0018, -0.0024)
H10: at (-2.157, -3.126, -1.703); force (0.0008, 0.0028, -0.0027)
H11: at (0.471, -1.109, -3.232); force (-0.0188, -0.0544, 0.0533)
H12: at (-1.112, 0.500, 4.008); force (0.0000, 0.0000, 0.0002)
H13: at (-0.409, 4.633, 1.934); force (0.0001, -0.0001, -0.0001)

NC(=O)[C@@H]1COC(=O)[C@@H]1[C@H]1CO1

Energy above the relaxed shape: 0.0470 hartree

N1: at (-2.414, 1.923, 3.306); force (-0.0272, 0.0325, 0.0074)
C2: at (-0.919, -0.028, 3.399); force (0.0864, -0.0325, 0.0097)
O3: at (0.723, -0.395, 5.090); force (-0.0454, 0.0065, -0.0289)
C4: at (-0.926, -1.715, 1.000); force (-0.0935, 0.0279, 0.0492)
C5: at (0.417, -4.005, 1.485); force (0.0310, -0.1099, -0.0327)
O6: at (2.913, -3.857, 0.286); force (-0.0108, 0.0322, -0.0047)
C7: at (2.824, -1.791, -1.295); force (0.0866, -0.0387, 0.0023)
O8: at (4.704, -1.158, -2.479); force (-0.0361, -0.0027, 0.0126)
C9: at (0.347, -0.700, -1.188); force (-0.0141, 0.0691, -0.0761)
C10: at (0.562, 2.185, -1.681); force (0.0199, -0.0190, 0.0805)
C11: at (0.099, 3.411, -3.999); force (0.0194, 0.0366, -0.0190)
O12: at (-1.777, 3.353, -2.095); force (-0.0249, 0.0138, 0.0022)
H13: at (-3.264, 2.493, 1.705); force (-0.0007, -0.0027, -0.0005)
H14: at (-2.165, 3.200, 4.680); force (-0.0021, 0.0044, 0.0025)
H15: at (-3.088, -2.027, 0.663); force (0.0395, 0.0004, 0.0001)
H16: at (-0.334, -5.762, 0.429); force (-0.0034, 0.0288, 0.0191)
H17: at (0.775, -4.595, 3.377); force (-0.0029, 0.0063, 0.0153)
H18: at (-0.652, -1.293, -2.921); force (0.0028, -0.0061, 0.0044)
H19: at (1.672, 3.271, -0.204); force (-0.0072, -0.0182, -0.0200)
H20: at (1.091, 5.267, -4.281); force (-0.0158, -0.0209, -0.0017)
H21: at (-0.379, 2.303, -5.578); force (-0.0014, -0.0078, -0.0216)

C#CCCNC(=O)CC(C)=O

Energy above the relaxed shape: 0.3462 hartree

C1: at (-0.826, -6.261, 0.577); force (0.0097, 0.0074, 0.0002)
C2: at (0.545, -4.941, -0.833); force (-0.0100, -0.0671, 0.0329)
C3: at (2.239, -3.824, -3.075); force (-0.2025, -0.1268, -0.0046)
C4: at (0.244, -2.010, -3.620); force (0.0083, 0.0857, -0.1785)
N5: at (-0.173, 0.064, -1.963); force (-0.1382, -0.0478, 0.0357)
C6: at (1.507, 1.973, -1.328); force (-0.6078, -0.0377, 0.2520)
O7: at (3.238, 2.027, -2.084); force (0.6122, 0.0479, -0.2471)
C8: at (0.245, 3.891, 0.741); force (0.1267, -0.0751, 0.0305)
C9: at (-1.436, 2.851, 2.595); force (-0.1049, -0.0924, -0.0513)
C10: at (-1.246, 3.864, 4.989); force (-0.0039, 0.0179, 0.1405)
O11: at (-3.221, 1.167, 2.232); force (0.0683, 0.0599, 0.0007)
H12: at (-1.987, -7.443, 2.045); force (0.0304, 0.0357, -0.0409)
H13: at (3.499, -3.177, -2.084); force (0.1563, 0.0731, 0.0807)
H14: at (2.391, -5.510, -4.275); force (0.0122, 0.0187, -0.0036)
H15: at (-1.530, -2.552, -4.986); force (0.0354, -0.0016, 0.0572)
H16: at (1.155, -1.025, -5.633); force (-0.0127, -0.0087, 0.0407)
H17: at (-2.304, -0.248, -1.187); force (0.0926, 0.0316, -0.0123)
H18: at (-0.484, 5.359, -0.142); force (-0.0323, 0.0743, -0.0416)
H19: at (2.129, 4.453, 1.996); force (-0.0469, -0.0028, -0.0379)
H20: at (0.658, 3.067, 5.960); force (-0.0417, 0.0195, -0.0204)
H21: at (-3.084, 2.901, 6.237); force (0.0566, 0.0386, -0.0317)
H22: at (-1.059, 6.107, 5.081); force (-0.0078, -0.0504, -0.0013)

COCCC(=O)O/N=C/[N+](=O)[O-]

Energy above the relaxed shape: 0.0085 hartree

C1: at (5.990, -4.388, 0.149); force (0.0008, -0.0001, 0.0001)
O2: at (4.157, -2.532, 0.684); force (0.0016, -0.0016, -0.0009)
C3: at (2.152, -2.612, -1.063); force (-0.0096, 0.0038, 0.0162)
C4: at (0.280, -0.557, -0.165); force (0.0368, 0.0151, -0.1035)
C5: at (-1.884, -0.481, -2.076); force (-0.0009, -0.0025, 0.0176)
O6: at (-2.238, -1.831, -3.840); force (0.0048, 0.0024, 0.0009)
O7: at (-3.752, 1.332, -1.632); force (-0.0010, 0.0019, -0.0023)
N8: at (-3.241, 2.853, 0.430); force (-0.0011, 0.0001, -0.0003)
C9: at (-5.012, 4.433, 0.718); force (0.0009, -0.0003, 0.0003)
N10: at (-4.778, 6.206, 2.824); force (0.0000, -0.0003, -0.0001)
O11: at (-6.540, 7.698, 2.998); force (-0.0001, 0.0001, 0.0001)
O12: at (-2.941, 6.089, 4.195); force (-0.0001, 0.0001, 0.0001)
H13: at (6.796, -4.116, -1.736); force (0.0000, 0.0000, 0.0001)
H14: at (7.474, -4.203, 1.554); force (0.0000, -0.0001, -0.0002)
H15: at (5.181, -6.287, 0.255); force (-0.0001, 0.0000, 0.0000)
H16: at (1.213, -4.455, -1.020); force (0.0013, -0.0012, -0.0004)
H17: at (2.846, -2.316, -2.989); force (-0.0032, 0.0042, 0.0008)
H18: at (1.272, 1.296, -0.342); force (-0.0083, -0.0123, 0.0076)
H19: at (-0.327, -0.801, 1.614); force (-0.0214, -0.0095, 0.0641)
H20: at (-6.703, 4.651, -0.403); force (-0.0002, 0.0001, -0.0003)

N#CCC1=C[C@@H](Cl)C1

Energy above the relaxed shape: 0.0068 hartree

N1: at (-3.187, 5.166, 2.366); force (0.0026, -0.0239, -0.0095)
C2: at (-3.154, 3.151, 1.467); force (-0.0079, 0.0204, 0.0065)
C3: at (-3.205, 0.650, 0.233); force (-0.0031, -0.0123, 0.0406)
C4: at (-0.571, -0.337, 0.064); force (0.0101, -0.0199, -0.0049)
C5: at (0.594, -2.523, 0.708); force (-0.0045, 0.0117, 0.0009)
C6: at (3.195, -1.655, -0.219); force (-0.0574, 0.0000, -0.0205)
Cl7: at (4.417, -3.523, -2.672); force (0.0071, -0.0036, -0.0045)
C8: at (1.755, 0.790, -1.102); force (0.0155, 0.0154, -0.0012)
H9: at (-4.386, -0.680, 1.430); force (0.0128, 0.0164, -0.0137)
H10: at (-4.129, 0.847, -1.545); force (-0.0036, 0.0007, -0.0165)
H11: at (-0.052, -4.242, 1.609); force (0.0022, 0.0004, -0.0009)
H12: at (4.517, -1.405, 1.197); force (0.0301, 0.0049, 0.0244)
H13: at (2.461, 2.585, -0.295); force (-0.0039, -0.0082, -0.0015)
H14: at (1.698, 0.998, -3.152); force (0.0002, -0.0022, 0.0010)